Reaction enthalpies from bond strengths, computed (gas phase, 298.15 K, bond dissociation enthalpies in kJ/mol, ±3 kJ/mol):

Sc1cocc1Cc1ccccc1 + ClCl → Sc1cocc1CCl + Clc1ccccc1
Broken: C-C in Sc1cocc1Cc1ccccc1 383.6, Cl-Cl in ClCl 242.0
Formed: C-Cl in Sc1cocc1CCl 305.1, C-Cl in Clc1ccccc1 405.4
ΔH = 625.6 - 710.5 = -84.9 kJ/mol